**Conformers (calculated, gas phase, atoms numbered as in the SMILES, hydrogens last, machine-learned potential, ±0.4 kJ/mol)**

**N#C[C@@H](N)[C@H]1CC[C@@H](B(O)OC(=O)O)C[C@H]1Br**

conformer: shape | relative energy (kJ/mol)
1: C2-C3-N4-H19 -63°; C2-C3-C5-C6 -68°; C7-C8-B9-O10 -110°; C8-B9-O10-H27 178°; C8-B9-O11-C12 -173°; C3 on C5 axial; B9 on C8 equatorial; Br17 on C16 equatorial; hydrogen bond O10-H···O13 1.94 Å; hydrogen bond O14-H···N1 2.03 Å | 0.0
2: C2-C3-N4-H19 66°; C2-C3-C5-C6 -60°; C7-C8-B9-O10 139°; C8-B9-O10-H27 179°; C8-B9-O11-C12 -179°; C3 on C5 axial; B9 on C8 equatorial; Br17 on C16 equatorial; hydrogen bond O10-H···O13 1.87 Å | 21.7
3: C2-C3-N4-H19 66°; C2-C3-C5-C6 -62°; C7-C8-B9-O10 -123°; C8-B9-O10-H27 -180°; C8-B9-O11-C12 180°; C3 on C5 axial; B9 on C8 equatorial; Br17 on C16 equatorial; hydrogen bond O10-H···O13 1.87 Å | 25.2
4: C2-C3-N4-H19 53°; C2-C3-C5-C6 -68°; C7-C8-B9-O10 -5°; C8-B9-O10-H27 179°; C8-B9-O11-C12 180°; C3 on C5 axial; B9 on C8 equatorial; Br17 on C16 equatorial | 35.0
5: C2-C3-N4-H19 51°; C2-C3-C5-C6 50°; C7-C8-B9-O10 30°; C8-B9-O10-H27 -2°; C8-B9-O11-C12 -8° | 41.0

**NC[C@@]1(OC(=O)n2ncnn2)CCc2nnsc21**

1: H19-N1-C2-C3 72°; N1-C2-C3-O4 -63°; C2-C3-O4-C5 176°; C3-O4-C5-O6 1°; O4-C5-N7-N8 -178° | 0.0
2: H19-N1-C2-C3 -169°; N1-C2-C3-O4 -63°; C2-C3-O4-C5 176°; C3-O4-C5-O6 1°; O4-C5-N7-N8 1° | 1.9
3: H19-N1-C2-C3 168°; N1-C2-C3-O4 59°; C2-C3-O4-C5 66°; C3-O4-C5-O6 -1°; O4-C5-N7-N8 -178° | 4.8
4: H19-N1-C2-C3 -60°; N1-C2-C3-O4 -58°; C2-C3-O4-C5 -69°; C3-O4-C5-O6 3°; O4-C5-N7-N8 3° | 5.6
5: H19-N1-C2-C3 -58°; N1-C2-C3-O4 59°; C2-C3-O4-C5 71°; C3-O4-C5-O6 2°; O4-C5-N7-N8 -178° | 5.7

**C=C(C)/C=C/C=C/C=C\C**

1: C1-C2-C4-C5 -180°; C4-C5-C6-C7 180°; C6-C7-C8-C9 -180° | 0.0
2: C1-C2-C4-C5 32°; C4-C5-C6-C7 -179°; C6-C7-C8-C9 180° | 13.2
3: C1-C2-C4-C5 180°; C4-C5-C6-C7 -179°; C6-C7-C8-C9 36° | 13.3
4: C1-C2-C4-C5 -180°; C4-C5-C6-C7 24°; C6-C7-C8-C9 -180° | 13.5
5: C1-C2-C4-C5 34°; C4-C5-C6-C7 27°; C6-C7-C8-C9 -180° | 26.3

**C=C(C)/C=C/C=C\C=C/C**

1: C1-C2-C4-C5 180°; C4-C5-C6-C7 -180°; C6-C7-C8-C9 -180° | 0.0
2: C1-C2-C4-C5 180°; C4-C5-C6-C7 -177°; C6-C7-C8-C9 53° | 8.6
3: C1-C2-C4-C5 -33°; C4-C5-C6-C7 180°; C6-C7-C8-C9 180° | 13.2
4: C1-C2-C4-C5 -179°; C4-C5-C6-C7 37°; C6-C7-C8-C9 -171° | 14.1